Conformers (calculated, gas phase, atoms numbered as in the SMILES, hydrogens last, ±0.4 kJ/mol)

CC(=O)[C@@H]1C[C@H]1/C=C\C1CCC1

conformer	shape	ΔE (kJ/mol)
1	C1-C2-C4-C5 -152°; C5-C6-C7-C8 -150°; C7-C8-C9-C10 -131°	0.00
2	C1-C2-C4-C5 -147°; C5-C6-C7-C8 -49°; C7-C8-C9-C10 122°	1.94
3	C1-C2-C4-C5 -149°; C5-C6-C7-C8 -52°; C7-C8-C9-C10 -136°	6.76

CC(=O)[C@@H]1C[C@@H]1/C=C\CCO

conformer	shape	ΔE (kJ/mol)
1	C1-C2-C4-C5 -148°; C5-C6-C7-C8 -170°; C7-C8-C9-C10 106°; C8-C9-C10-O11 -60°; C9-C10-O11-H25 58°	0.00
2	C1-C2-C4-C5 -164°; C5-C6-C7-C8 151°; C7-C8-C9-C10 -96°; C8-C9-C10-O11 63°; C9-C10-O11-H25 -55°	2.52
3	C1-C2-C4-C5 -167°; C5-C6-C7-C8 160°; C7-C8-C9-C10 75°; C8-C9-C10-O11 58°; C9-C10-O11-H25 -60°	9.52
4	C1-C2-C4-C5 -21°; C5-C6-C7-C8 178°; C7-C8-C9-C10 86°; C8-C9-C10-O11 -74°; C9-C10-O11-H25 88°; hydrogen bond O11-H···O3 1.97 Å	10.86
5	C1-C2-C4-C5 -166°; C5-C6-C7-C8 155°; C7-C8-C9-C10 81°; C8-C9-C10-O11 -178°; C9-C10-O11-H25 -65°	10.97

CC(=O)[C@@H]1C[C@H]1/C=C\CCO

conformer	shape	ΔE (kJ/mol)
1	C1-C2-C4-C5 -150°; C5-C6-C7-C8 -152°; C7-C8-C9-C10 101°; C8-C9-C10-O11 -63°; C9-C10-O11-H25 52°	0.00
2	C1-C2-C4-C5 -150°; C5-C6-C7-C8 -152°; C7-C8-C9-C10 -123°; C8-C9-C10-O11 -61°; C9-C10-O11-H25 -67°	7.06
3	C1-C2-C4-C5 -152°; C5-C6-C7-C8 -151°; C7-C8-C9-C10 138°; C8-C9-C10-O11 62°; C9-C10-O11-H25 66°	7.21
4	C1-C2-C4-C5 -147°; C5-C6-C7-C8 -62°; C7-C8-C9-C10 -107°; C8-C9-C10-O11 63°; C9-C10-O11-H25 -52°	9.54
5	C1-C2-C4-C5 -148°; C5-C6-C7-C8 -81°; C7-C8-C9-C10 115°; C8-C9-C10-O11 -64°; C9-C10-O11-H25 -59°	14.35

CC(=O)[C@@H]1C[C@@H]1/C=C\CCl

conformer	shape	ΔE (kJ/mol)
1	C1-C2-C4-C5 -169°; C5-C6-C7-C8 156°; C7-C8-C9-Cl10 89°	0.00
2	C1-C2-C4-C5 -165°; C5-C6-C7-C8 150°; C7-C8-C9-Cl10 108°	0.07
3	C1-C2-C4-C5 -172°; C5-C6-C7-C8 167°; C7-C8-C9-Cl10 79°	0.36
4	C1-C2-C4-C5 1°; C5-C6-C7-C8 -145°; C7-C8-C9-Cl10 -112°	12.94
5	C1-C2-C4-C5 16°; C5-C6-C7-C8 -137°; C7-C8-C9-Cl10 124°	15.54

CC(=O)[C@@H]1C[C@H]1/C=C/CCl

conformer	shape	ΔE (kJ/mol)
1	C1-C2-C4-C5 -148°; C5-C6-C7-C8 -19°; C7-C8-C9-Cl10 -115°	0.00
2	C1-C2-C4-C5 -148°; C5-C6-C7-C8 -20°; C7-C8-C9-Cl10 117°	1.66
3	C1-C2-C4-C5 -149°; C5-C6-C7-C8 93°; C7-C8-C9-Cl10 117°	1.97
4	C1-C2-C4-C5 -149°; C5-C6-C7-C8 39°; C7-C8-C9-Cl10 117°	3.55

CC(=O)[C@@H]1C[C@@H]1/C=C/CN

conformer	shape	ΔE (kJ/mol)
1	C1-C2-C4-C5 -164°; C5-C6-C7-C8 151°; C7-C8-C9-N10 0°; C8-C9-N10-H22 -58°	0.00
2	C1-C2-C4-C5 -167°; C5-C6-C7-C8 150°; C7-C8-C9-N10 123°; C8-C9-N10-H22 177°	0.40
3	C1-C2-C4-C5 -169°; C5-C6-C7-C8 22°; C7-C8-C9-N10 123°; C8-C9-N10-H22 -176°	7.63
4	C1-C2-C4-C5 -177°; C5-C6-C7-C8 2°; C7-C8-C9-N10 -120°; C8-C9-N10-H22 51°	8.15
5	C1-C2-C4-C5 -177°; C5-C6-C7-C8 6°; C7-C8-C9-N10 -7°; C8-C9-N10-H22 -68°	9.03